## Computed deprotonation enthalpies (isolated molecules, 298.15 K, ±1.8 kJ/mol)

### C=CCOCS

ion formed,atom,deprotonation enthalpy (kJ/mol)
C=CCOC[S-],S,1456

### C=CCOC[N+](=O)[O-]

ion formed,atom,deprotonation enthalpy (kJ/mol)
C=CCO[CH-][N+](=O)[O-],C,1492